Calculated bond dissociation enthalpies (gas phase, 298.15 K, machine-learned potential, ±2 kJ/mol)

**CO[SiH2]CC(=O)O**

bond: radicals formed | bond dissociation enthalpy (kJ/mol)
- C-O: [CH3] + [O][SiH2]CC(=O)O | 400.4
- O-Si: C[O] + O=C(O)C[SiH2] | 486.6
- C-Si: CO[SiH2] + [CH2]C(=O)O | 367.9
- C-C: [CH2][SiH2]OC + O=[C]O | 387.4
- C-O: CO[SiH2]C[C]=O + [OH] | 456.0
- C-H: [CH2]O[SiH2]CC(=O)O + [H] | 407.9
- Si-H: CO[SiH]CC(=O)O + [H] | 396.5
- C-H: CO[SiH2][CH]C(=O)O + [H] | 405.4
- O-H: CO[SiH2]CC([O])=O + [H] | 456.3

**CO[SiH2]CO**

- C-O: [CH3] + [O][SiH2]CO | 393.3
- O-Si: C[O] + OC[SiH2] | 482.6
- C-Si: CO[SiH2] + [CH2]O | 341.4
- C-O: [CH2][SiH2]OC + [OH] | 363.7
- C-H: [CH2]O[SiH2]CO + [H] | 406.5
- Si-H: CO[SiH]CO + [H] | 388.9
- C-H: CO[SiH2][CH]O + [H] | 372.9
- O-H: CO[SiH2]C[O] + [H] | 399.7

**CO[SiH2]Cc1ccccc1**

- C-O: [CH3] + [O][SiH2]Cc1ccccc1 | 392.9
- O-Si: C[O] + [SiH2]Cc1ccccc1 | 481.8
- C-Si: CO[SiH2] + [CH2]c1ccccc1 | 330.4
- C-C: [CH2][SiH2]OC + [c]1ccccc1 | 426.6
- C-H: [CH2]O[SiH2]Cc1ccccc1 + [H] | 405.5
- Si-H: CO[SiH]Cc1ccccc1 + [H] | 391.1
- C-H: CO[SiH2][CH]c1ccccc1 + [H] | 369.2
- C-H: CO[SiH2]Cc1[c]cccc1 + [H] | 471.1
- C-H: CO[SiH2]Cc1c[c]ccc1 + [H] | 470.5
- C-H: CO[SiH2]Cc1cc[c]cc1 + [H] | 472.9

**COc1ccc(C[SiH2]CC#N)cc1**

- C-O: [CH3] + N#CC[SiH2]Cc1ccc([O])cc1 | 266.7
- C-O: C[O] + N#CC[SiH2]Cc1cc[c]cc1 | 426.4
- C-C: COc1cc[c]cc1 + [CH2][SiH2]CC#N | 434.4
- C-Si: [CH2]c1ccc(OC)cc1 + N#CC[SiH2] | 333.2
- C-Si: COc1ccc(C[SiH2])cc1 + [CH2]C#N | 355.8
- C-C: [CH2][SiH2]Cc1ccc(OC)cc1 + [C]#N | 510.1
- C-H: [CH2]Oc1ccc(C[SiH2]CC#N)cc1 + [H] | 408.7
- C-H: COc1[c]cc(C[SiH2]CC#N)cc1 + [H] | 471.1
- C-H: COc1c[c]c(C[SiH2]CC#N)cc1 + [H] | 470.5
- C-H: COc1ccc([CH][SiH2]CC#N)cc1 + [H] | 371.8
- Si-H: COc1ccc(C[SiH]CC#N)cc1 + [H] | 389.7
- C-H: COc1ccc(C[SiH2][CH]C#N)cc1 + [H] | 392.6

**COc1ccc(C[SiH3])cc1**

- C-O: [CH3] + [O]c1ccc(C[SiH3])cc1 | 262.9
- C-O: C[O] + [SiH3]Cc1cc[c]cc1 | 425.1
- C-C: COc1cc[c]cc1 + [CH2][SiH3] | 425.8
- C-Si: [CH2]c1ccc(OC)cc1 + [SiH3] | 311.2
- C-H: [CH2]Oc1ccc(C[SiH3])cc1 + [H] | 407.5
- C-H: COc1[c]cc(C[SiH3])cc1 + [H] | 470.5
- C-H: COc1c[c]c(C[SiH3])cc1 + [H] | 470.2
- C-H: COc1ccc([CH][SiH3])cc1 + [H] | 364.6
- Si-H: COc1ccc(C[SiH2])cc1 + [H] | 385.4

**COc1ccc([SiH2]CC=O)cc1**

- C-O: [CH3] + [O]c1ccc([SiH2]CC=O)cc1 | 277.6
- C-O: C[O] + O=CC[SiH2]c1cc[c]cc1 | 428.4
- C-Si: COc1cc[c]cc1 + O=CC[SiH2] | 426.5
- C-Si: COc1ccc([SiH2])cc1 + [CH2]C=O | 340.0
- C-C: [CH2][SiH2]c1ccc(OC)cc1 + [CH]=O | 349.5
- C-H: [CH2]Oc1ccc([SiH2]CC=O)cc1 + [H] | 409.7
- C-H: COc1[c]cc([SiH2]CC=O)cc1 + [H] | 470.3
- C-H: COc1c[c]c([SiH2]CC=O)cc1 + [H] | 465.1
- Si-H: COc1ccc([SiH]CC=O)cc1 + [H] | 379.6
- C-H: COc1ccc([SiH2][CH]C=O)cc1 + [H] | 390.4
- C-H: COc1ccc([SiH2]C[C]=O)cc1 + [H] | 373.2

**COc1ccc([SiH2]C[N+](=O)[O-])cc1**

- C-O: [CH3] + [O]c1ccc([SiH2]C[N+](=O)[O-])cc1 | 281.5
- C-O: C[O] + O=[N+]([O-])C[SiH2]c1cc[c]cc1 | 429.7
- C-Si: COc1cc[c]cc1 + O=[N+]([O-])C[SiH2] | 433.0
- C-Si: COc1ccc([SiH2])cc1 + [CH2][N+](=O)[O-] | 362.3
- C-H: [CH2]Oc1ccc([SiH2]C[N+](=O)[O-])cc1 + [H] | 410.3
- C-H: COc1[c]cc([SiH2]C[N+](=O)[O-])cc1 + [H] | 471.1
- C-H: COc1c[c]c([SiH2]C[N+](=O)[O-])cc1 + [H] | 466.4
- Si-H: COc1ccc([SiH]C[N+](=O)[O-])cc1 + [H] | 383.8
- C-H: COc1ccc([SiH2][CH][N+](=O)[O-])cc1 + [H] | 404.6
- C-N: [CH2][SiH2]c1ccc(OC)cc1 + O=[N+][O-] | 247.8

**COc1ccc([SiH2]Cc2ccc(Cl)cc2)cc1**

- C-O: [CH3] + [O]c1ccc([SiH2]Cc2ccc(Cl)cc2)cc1 | 276.3
- C-O: C[O] + Clc1ccc(C[SiH2]c2cc[c]cc2)cc1 | 428.0
- C-Si: COc1cc[c]cc1 + [SiH2]Cc1ccc(Cl)cc1 | 430.7
- C-Si: COc1ccc([SiH2])cc1 + [CH2]c1ccc(Cl)cc1 | 318.9
- C-C: [CH2][SiH2]c1ccc(OC)cc1 + Clc1cc[c]cc1 | 434.7
- C-Cl: COc1ccc([SiH2]Cc2cc[c]cc2)cc1 + [Cl] | 407.6
- C-H: [CH2]Oc1ccc([SiH2]Cc2ccc(Cl)cc2)cc1 + [H] | 409.5
- C-H: COc1[c]cc([SiH2]Cc2ccc(Cl)cc2)cc1 + [H] | 470.1
- C-H: COc1c[c]c([SiH2]Cc2ccc(Cl)cc2)cc1 + [H] | 465.1
- Si-H: COc1ccc([SiH]Cc2ccc(Cl)cc2)cc1 + [H] | 385.9
- C-H: COc1ccc([SiH2][CH]c2ccc(Cl)cc2)cc1 + [H] | 372.7
- C-H: COc1ccc([SiH2]Cc2[c]cc(Cl)cc2)cc1 + [H] | 472.1
- C-H: COc1ccc([SiH2]Cc2c[c]c(Cl)cc2)cc1 + [H] | 477.9